Computed conformers (isolated molecules, atoms numbered as in the SMILES, hydrogens last, ±0.004 eV)

**CCO[C@H](CCc1nc(NN)ns1)Oc1nc(C#N)no1**

| conformer | shape | energy above the lowest (eV) |
| --- | --- | --- |
| 1 | C1-C2-O3-C4 172°; C2-O3-C4-C5 -172°; O3-C4-C5-C6 160°; C4-C5-C6-C7 52°; C5-C6-C7-N8 -91° | 0.000 |
| 2 | C1-C2-O3-C4 176°; C2-O3-C4-C5 -161°; O3-C4-C5-C6 84°; C4-C5-C6-C7 -51°; C5-C6-C7-N8 91° | 0.003 |
| 3 | C1-C2-O3-C4 -172°; C2-O3-C4-C5 63°; O3-C4-C5-C6 64°; C4-C5-C6-C7 -76°; C5-C6-C7-N8 -51° | 0.097 |
| 4 | C1-C2-O3-C4 177°; C2-O3-C4-C5 -168°; O3-C4-C5-C6 -54°; C4-C5-C6-C7 178°; C5-C6-C7-N8 -56° | 0.136 |
| 5 | C1-C2-O3-C4 -172°; C2-O3-C4-C5 -116°; O3-C4-C5-C6 -180°; C4-C5-C6-C7 -178°; C5-C6-C7-N8 -117° | 0.177 |

**C=CCC[C@H](C)OC(=O)CN(C)C**

| conformer | shape | energy above the lowest (eV) |
| --- | --- | --- |
| 1 | C1-C2-C3-C4 -110°; C2-C3-C4-C5 74°; C3-C4-C5-C6 -172°; C4-C5-O7-C8 -118°; C5-O7-C8-O9 0° | 0.000 |
| 2 | C1-C2-C3-C4 125°; C2-C3-C4-C5 -59°; C3-C4-C5-C6 -64°; C4-C5-O7-C8 -82°; C5-O7-C8-O9 -1° | 0.000 |
| 3 | C1-C2-C3-C4 -1°; C2-C3-C4-C5 -177°; C3-C4-C5-C6 -68°; C4-C5-O7-C8 -83°; C5-O7-C8-O9 -1° | 0.003 |
| 4 | C1-C2-C3-C4 -9°; C2-C3-C4-C5 -69°; C3-C4-C5-C6 -66°; C4-C5-O7-C8 -82°; C5-O7-C8-O9 -1° | 0.012 |
| 5 | C1-C2-C3-C4 118°; C2-C3-C4-C5 -179°; C3-C4-C5-C6 -67°; C4-C5-O7-C8 -84°; C5-O7-C8-O9 -2° | 0.024 |

**FNC(=S)NOC(F)(F)F**

| conformer | shape | energy above the lowest (eV) |
| --- | --- | --- |
| 1 | F1-N2-C3-S4 -153°; N2-C3-N5-O6 -168°; C3-N5-O6-C7 -118°; N5-O6-C7-F8 178° | 0.000 |
| 2 | F1-N2-C3-S4 -146°; N2-C3-N5-O6 31°; C3-N5-O6-C7 -139°; N5-O6-C7-F8 60° | 0.061 |
| 3 | F1-N2-C3-S4 17°; N2-C3-N5-O6 33°; C3-N5-O6-C7 -129°; N5-O6-C7-F8 -61° | 0.068 |
| 4 | F1-N2-C3-S4 144°; N2-C3-N5-O6 -24°; C3-N5-O6-C7 -87°; N5-O6-C7-F8 60° | 0.134 |
| 5 | F1-N2-C3-S4 5°; N2-C3-N5-O6 -170°; C3-N5-O6-C7 -116°; N5-O6-C7-F8 59° | 0.239 |